# Electron affinities of radicals, computed (isolated molecules, 298.15 K, from a machine-learned potential, ±2 kJ/mol)

radical	anion	electron affinity (kJ/mol)
[CH2]C(=O)Nc1cccc(C2CC2)n1	[CH2-]C(=O)Nc1cccc(C2CC2)n1	192.1
[CH2]C(=O)Nc1cccc(C(C)(C)C)n1	[CH2-]C(=O)Nc1cccc(C(C)(C)C)n1	195.9
[CH2]C(=O)Nc1cccc(-c2ccccc2)n1	[CH2-]C(=O)Nc1cccc(-c2ccccc2)n1	202.6
[CH2]C(=O)Nc1cccc(C(N)=O)n1	[CH2-]C(=O)Nc1cccc(C(N)=O)n1	220.9
[CH2]C(=O)Nc1cccc(C=O)n1	[CH2-]C(=O)Nc1cccc(C=O)n1	221.2
[CH2]C(=O)Nc1cccc(C(=O)O)n1	[CH2-]C(=O)Nc1cccc(C(=O)O)n1	241.7
CC(=O)[N]c1cccc(C(C)(C)C)n1	CC(=O)[N-]c1cccc(C(C)(C)C)n1	270.5
CC(=O)[N]c1cccc(C2CC2)n1	CC(=O)[N-]c1cccc(C2CC2)n1	278.7
CC(=O)[N]c1cccc(-c2ccccc2)n1	CC(=O)[N-]c1cccc(-c2ccccc2)n1	290.9
CC(=O)Nc1cccc(C([NH])=O)n1	CC(=O)Nc1cccc(C([NH-])=O)n1	301.5
CC(=O)[N]c1cccc(C(N)=O)n1	CC(=O)[N-]c1cccc(C(N)=O)n1	303.9
CC(=O)[N]c1cccc(C=O)n1	CC(=O)[N-]c1cccc(C=O)n1	306.5
CC(=O)[N]c1cccc(C(=O)O)n1	CC(=O)[N-]c1cccc(C(=O)O)n1	335.1
CC(=O)Nc1cccc(C([O])=O)n1	CC(=O)Nc1cccc(C(=O)[O-])n1	355.8